## Effects of one substituent (calculated, gas phase, 298.15 K, machine-learned potential, ±2 kJ/mol)

### Bond dissociation enthalpy

substituent	molecule	product	bond dissociation enthalpy (kJ/mol)
tert-butyl	CC(C)(C)CNC(=O)c1cccc(C(N)=O)c1	CC(C)(C)CNC(=O)c1[c]c(C(N)=O)ccc1 + [H]	461
methoxycarbonyl	COC(=O)CNC(=O)c1cccc(C(N)=O)c1	COC(=O)CNC(=O)c1[c]c(C(N)=O)ccc1 + [H]	472
nitro	NC(=O)c1cccc(C(=O)NC[N+](=O)[O-])c1	NC(=O)c1[c]c(C(=O)NC[N+](=O)[O-])ccc1 + [H]	463
methylsulfonyl	CS(=O)(=O)CNC(=O)c1cccc(C(N)=O)c1	CS(=O)(=O)CNC(=O)c1[c]c(C(N)=O)ccc1 + [H]	460
bromo	NC(=O)c1cccc(C(=O)NCBr)c1	NC(=O)c1[c]c(C(=O)NCBr)ccc1 + [H]	472
ethynyl	C#CCNC(=O)c1cccc(C(N)=O)c1	C#CCNC(=O)c1[c]c(C(N)=O)ccc1 + [H]	462
methylthio	CSCNC(=O)c1cccc(C(N)=O)c1	CSCNC(=O)c1[c]c(C(N)=O)ccc1 + [H]	460
isopropyl	CC(C)CNC(=O)c1cccc(C(N)=O)c1	CC(C)CNC(=O)c1[c]c(C(N)=O)ccc1 + [H]	461

substituent	molecule	product	bond dissociation enthalpy (kJ/mol)
cyclopropyl	C=CC(OC(=O)CF)C1CC1	[CH]=CC(OC(=O)CF)C1CC1 + [H]	468
carboxy	C=CC(OC(=O)CF)C(=O)O	[CH]=CC(OC(=O)CF)C(=O)O + [H]	470
H	C=CCOC(=O)CF	[CH]=CCOC(=O)CF + [H]	466
4-pyridyl	C=CC(OC(=O)CF)c1ccncc1	[CH]=CC(OC(=O)CF)c1ccncc1 + [H]	469
4-methoxyphenyl	C=CC(OC(=O)CF)c1ccc(OC)cc1	[CH]=CC(OC(=O)CF)c1ccc(OC)cc1 + [H]	469
4-cyanophenyl	C=CC(OC(=O)CF)c1ccc(C#N)cc1	[CH]=CC(OC(=O)CF)c1ccc(C#N)cc1 + [H]	470
fluoro	C=CC(F)OC(=O)CF	[CH]=CC(F)OC(=O)CF + [H]	469

### Imine formation with methylamine with CN

substituent	molecule	product	reaction enthalpy (kJ/mol)
propynyl	CC#CCC(Cl)C=O	CC#CCC(Cl)C=NC + O	-28
4-chlorophenyl	O=CC(Cl)Cc1ccc(Cl)cc1	CN=CC(Cl)Cc1ccc(Cl)cc1 + O	-28
H	CC(Cl)C=O	CN=CC(C)Cl + O	-26
4-cyanophenyl	N#Cc1ccc(CC(Cl)C=O)cc1	CN=CC(Cl)Cc1ccc(C#N)cc1 + O	-26
amino	NCC(Cl)C=O	CN=CC(Cl)CN + O	-27
hydroxy	O=CC(Cl)CO	CN=CC(Cl)CO + O	-26
tert-butyl	CC(C)(C)CC(Cl)C=O	CN=CC(Cl)CC(C)(C)C + O	-27
chloromethyl	O=CC(Cl)CCCl	CN=CC(Cl)CCCl + O	-27